## Computed geometry and vibrations (gas phase, Å, at the energy minimum)

### CC(=O)O[C@@H]1CC[C@H]([S@@](C)=O)C1, C8H14O3S

Harmonic vibrations (cm^-1): 58, 64, 89, 119, 131, 166, 191, 202, 229, 243, 290, 337, 372, 407, 439, 480, 549, 604, 648, 676, 702, 768, 836, 881, 912, 928, 935, 950, 961, 987, 1004, 1026, 1057, 1068, 1075, 1104, 1117, 1157, 1212, 1241, 1265, 1278, 1284, 1313, 1333, 1339, 1355, 1364, 1386, 1412, 1455, 1472, 1477, 1483, 1486, 1488, 1500, 1794, 3045, 3053, 3059, 3061, 3061, 3074, 3112, 3120, 3126, 3133, 3141, 3151, 3158, 3178
Zero-point energy: 5.900 eV
Entropy at 298.15 K (vibrations below 60 cm^-1 counted as 60): 469.2 J/(mol K)
Rotational constants (GHz): 1.126, 0.695, 0.549

26
CC(=O)O[C@@H]1CC[C@H]([S@@](C)=O)C1 C8H14O3S
H -2.4735 0.8037 1.7546
H -2.8312 2.5513 1.7159
C -2.6485 1.6679 1.1147
H 1.9252 -1.5342 3.1697
C 1.0086 -1.1143 -0.3676
H 0.6363 -0.2845 -3.0237
H 2.8956 -1.8706 1.7125
H 2.2508 -0.2200 2.0133
C 1.0866 0.4242 -0.4249
C -0.0660 -1.5316 -1.3917
H -3.5026 1.4517 0.4776
H 0.1221 1.8145 -1.8181
C 2.0719 -1.2878 2.1213
C -0.1908 -0.3161 -2.3119
H -1.1271 -0.2863 -2.8648
H 0.1988 -2.4472 -1.9153
O -1.2964 0.8899 -0.6313
O -0.4964 -0.8172 1.8147
C -1.4186 1.8676 0.2882
H 0.9877 0.8944 0.5506
C -0.0532 0.8490 -1.3496
S 0.5483 -1.7285 1.2798
H 1.9689 -1.5819 -0.5907
H 2.0359 0.7402 -0.8567
H -1.0169 -1.6918 -0.8813
O -0.6154 2.7576 0.4149

### N#C[C@@](O)(C[N+](=O)[O-])Oc1ccccc1, C9H8N2O4

Harmonic vibrations (cm^-1): 29, 50, 64, 79, 123, 133, 176, 245, 251, 316, 347, 384, 417, 452, 473, 516, 534, 560, 609, 611, 621, 699, 712, 739, 765, 779, 839, 892, 915, 943, 979, 982, 1002, 1019, 1049, 1065, 1107, 1134, 1173, 1189, 1202, 1245, 1272, 1328, 1345, 1362, 1408, 1441, 1468, 1494, 1531, 1627, 1642, 1651, 2295, 3116, 3190, 3198, 3201, 3208, 3216, 3236, 3683
Zero-point energy: 4.546 eV
Entropy at 298.15 K (vibrations below 60 cm^-1 counted as 60): 480.2 J/(mol K)
Rotational constants (GHz): 1.070, 0.402, 0.345

23
N#C[C@@](O)(C[N+](=O)[O-])Oc1ccccc1 C9H8N2O4
H -1.5992 0.4898 2.1154
N -2.3773 2.3329 0.5785
H 2.0798 -3.1694 0.5710
C 1.5229 -2.5573 -0.1237
H 0.6250 -2.4064 -3.3820
O -2.8550 2.9643 -0.3388
C 0.0842 -0.9754 -1.8912
O -2.9953 1.5543 1.3011
H -0.8757 3.0676 1.8273
H -0.5171 3.1185 0.0683
O -0.6305 0.4530 2.1088
C 1.4311 -2.9258 -1.4578
C 0.1874 -0.6209 -0.5511
H -0.4780 -0.3395 -2.5594
C -0.9294 2.5348 0.8820
H 1.9171 -3.8243 -1.8084
C 0.7046 -2.1310 -2.3404
H 0.9522 -1.1510 1.3942
O -0.4750 0.5523 -0.2192
N 2.3295 1.7905 1.2930
C 0.8962 -1.4052 0.3483
C -0.2228 1.1784 1.0046
C 1.2255 1.4699 1.1793